**Reaction enthalpies from bond strengths (calculated, isolated molecules, 298.15 K, bond dissociation enthalpies in kJ/mol, ±2 kJ/mol)**

O=C1CC(S)CCN1C1CC1 + chloromethane (CCl) → methane (C) + O=C1C(Cl)C(S)CCN1C1CC1: ΔH -11.4 kJ/mol
  broken: H-C in O=C1CC(S)CCN1C1CC1 388.3, C-Cl in chloromethane (CCl) 349.7
  formed: H-C in methane (C) 438.0, C-Cl in O=C1C(Cl)C(S)CCN1C1CC1 311.4

C=CCC(S)=NO + methane (C) → C=CCC(C)=NO + hydrogen sulfide (S): ΔH 1.6 kJ/mol
  broken: C-S in C=CCC(S)=NO 354.5, C-H in methane (C) 438.0
  formed: C-C in C=CCC(C)=NO 410.4, S-H in hydrogen sulfide (S) 380.5

C=COC(=O)CO + hydrogen peroxide (OO) → water (O) + C=C(O)OC(=O)CO: ΔH -291.2 kJ/mol
  broken: H-C in C=COC(=O)CO 474.7, O-O in hydrogen peroxide (OO) 209.5
  formed: H-O in water (O) 496.4, C-O in C=C(O)OC(=O)CO 479.0

NCC(=O)C(=O)c1cccs1 + hydrogen fluoride (F) → NCC(=O)C(=O)F + thiophene (c1ccsc1): ΔH 25.4 kJ/mol
  broken: C-C in NCC(=O)C(=O)c1cccs1 433.1, F-H in hydrogen fluoride (F) 570.3
  formed: C-F in NCC(=O)C(=O)F 484.8, C-H in thiophene (c1ccsc1) 493.2